**Reaction thermochemistry (calculated, isolated molecules, 298.15 K, machine-learned potential, ±2 kJ/mol)**

reaction: type; ΔH (kJ/mol); ΔG (kJ/mol)
- C=CC1CNCOC1 + Br ⇌ BrCCC1CNCOC1: addition of hydrogen bromide to the C=C bond; -67.1; -23.3
- C=CC1CNCOC1 + ClCl ⇌ C=CC1CNCOC1Cl + Cl: chlorination of a saturated carbon; -137.0; -134.2
- C=CC1CNCOC1 + Cl ⇌ CC(Cl)C1CNCOC1: addition of hydrogen chloride to the C=C bond; -69.3; -23.5
- C=CC1CNCOC1 + Br ⇌ CC(Br)C1CNCOC1: addition of hydrogen bromide to the C=C bond; -77.1; -31.0
- C=CC1CNCOC1 + O ⇌ OCCC1CNCOC1: addition of water to the C=C bond; -32.9; 18.6
- C=CC1CNCOC1 + [H][H] ⇌ CCC1CNCOC1: hydrogenation of the C=C bond; -124.2; -87.7
- C=CC1CNCOC1 + BrBr ⇌ BrCC(Br)C1CNCOC1: addition of bromine to the C=C bond; -117.7; -69.0
- C=CC1CNCOC1 + O ⇌ CC(O)C1CNCOC1: addition of water to the C=C bond; -45.2; 2.3
- Cc1c[nH]c(C=O)n1 + C#N ⇌ Cc1c[nH]c(C(O)C#N)n1: addition of hydrogen cyanide to the carbonyl group; -35.0; 10.5
- Cc1c[nH]c(C=O)n1 + CO ⇌ COC(O)c1nc(C)c[nH]1: addition of methanol to the carbonyl group; -35.1; 17.3
- Cc1c[nH]c(C=O)n1 + [H][H] ⇌ Cc1c[nH]c(CO)n1: hydrogenation of the C=O bond; -57.2; -22.7
- Cc1c[nH]c(C=O)n1 + O ⇌ Cc1c[nH]c(C(O)O)n1: hydration of the carbonyl group; -14.3; 32.3
- Cc1c[nH]c(C=O)n1 + ClCl ⇌ O=Cc1nc(CCl)c[nH]1 + Cl: chlorination of a saturated carbon; -108.7; -106.5
- Cc1c[nH]c(C=O)n1 + O[N+](=O)[O-] ⇌ Cc1nc(C=O)[nH]c1[N+](=O)[O-] + O: nitration of the aromatic ring with nitric acid; -111.5; -106.2
- Cc1c[nH]c(C=O)n1 + NO ⇌ Cc1c[nH]c(C=NO)n1 + O: oxime formation; -57.0; -49.9
- Cc1c[nH]c(C=O)n1 + C ⇌ C=O + Cc1c[nH]c(C)n1: exchange of groups with methane; 54.2; 45.6
- C#COc1cc(F)ns1 + [H][H] ⇌ C=COc1cc(F)ns1: hydrogenation of the C#C bond to C=C; -227.2; -190.8
- C#COc1cc(F)ns1 + ClCl ⇌ C#COc1snc(F)c1Cl + Cl: chlorination of the aromatic ring; -98.0; -96.4
- C#COc1cc(F)ns1 + O[N+](=O)[O-] ⇌ C#COc1snc(F)c1[N+](=O)[O-] + O: nitration of the aromatic ring with nitric acid; -75.0; -69.3
- N#CCCOC=O + ClCl ⇌ N#CC(Cl)COC=O + Cl: chlorination of a saturated carbon; -94.4; -92.1
- N#CCCOC=O + C ⇌ CC#N + CCOC=O: exchange of groups with methane; -1.9; -8.0
- N#CCCOC=O + C ⇌ CCC#N + COC=O: exchange of groups with methane; 12.8; 3.5
- N#CCCOC=O + O ⇌ N#CCCO + O=CO: hydrolysis of the C(=O)-O bond; 10.3; 4.7
- N#CCCOC=O + OO ⇌ N#CCCOC(=O)O + O: oxidation of the C(=O)-H group with hydrogen peroxide; -340.1; -335.1
- N#CCCOC=O + O ⇌ NC(=O)CCOC=O: addition of water to the C≡N bond; -77.7; -32.6
- N#CCCOC=O + ClCl ⇌ N#CCC(Cl)OC=O + Cl: chlorination of a saturated carbon; -118.3; -116.5
- COC(=O)CN + C ⇌ CN + COC(C)=O: exchange of groups with methane; 18.2; 9.6
- COC(=O)CN + ClCl ⇌ NCC(=O)OCCl + Cl: chlorination of a saturated carbon; -111.0; -109.5
- COC(=O)CN + C ⇌ CCN + COC=O: exchange of groups with methane; 40.3; 34.3
- COC(=O)CN + O ⇌ CO + NCC(=O)O: hydrolysis of the C(=O)-O bond; 20.3; 15.6
- COC(=O)CN + ClCl ⇌ COC(=O)C(N)Cl + Cl: chlorination of a saturated carbon; -130.5; -126.2
- CC#CCP + C ⇌ CC#CC + CP: exchange of groups with methane; 6.2; 2.6
- CC#CCP + [H][H] ⇌ CC=CCP: hydrogenation of the C#C bond to C=C; -163.5; -123.1
- CC#CCP + ClCl ⇌ CC#CC(P)Cl + Cl: chlorination of a saturated carbon; -104.9; -103.1
- CC#CCP + C ⇌ C#CC + CCP: exchange of groups with methane; 24.4; 24.2
- CC#CCP + ClCl ⇌ PCC#CCCl + Cl: chlorination of a saturated carbon; -101.9; -98.6
- O=[N+]([O-])CC(O)CBr + ClCl ⇌ O=[N+]([O-])CC(O)C(Cl)Br + Cl: chlorination of a saturated carbon; -104.9; -103.0
- O=[N+]([O-])CC(O)CBr ⇌ O=[N+]([O-])C=CCBr + O: loss of water; 56.6; 6.3
- O=[N+]([O-])CC(O)CBr + C ⇌ CC(O)CBr + C[N+](=O)[O-]: exchange of groups with methane; 10.1; -3.3
- O=[N+]([O-])CC(O)CBr + C ⇌ CBr + CC(O)C[N+](=O)[O-]: exchange of groups with methane; 9.7; 2.7
- O=[N+]([O-])CC(O)CBr + ClCl ⇌ O=[N+]([O-])C(Cl)C(O)CBr + Cl: chlorination of a saturated carbon; -98.0; -95.8
- O=[N+]([O-])CC(O)CBr + Cl ⇌ O=[N+]([O-])CC(O)CCl + Br: exchange of bromine for chlorine; 8.2; 6.7
- O=[N+]([O-])CC(O)CBr ⇌ O=[N+]([O-])CC=CBr + O: loss of water; 59.9; 9.7
- O=[N+]([O-])CC(O)CBr + 3 [H][H] ⇌ NCC(O)CBr + 2 O: reduction of the nitro group with hydrogen; -442.4; -429.8